Calculated positions (Å) and forces (eV/Å, ±0.009), a distorted molecule. Atoms in the order of the SMILES, hydrogens last

## CC(=O)N/C=C/C=C/C=C/c1ccc(F)cc1

Energy above the relaxed shape: 0.680 eV

atom x y z Fx Fy Fz
C1 -5.503 4.819 0.565 0.412 -0.956 -1.867
C2 -4.841 3.557 -0.011 -0.708 -0.828 -0.573
O3 -5.463 2.792 -0.775 1.496 1.436 1.504
N4 -3.531 3.304 0.423 -2.979 -1.460 -2.324
C5 -2.877 2.144 0.020 0.274 0.951 0.861
C6 -1.639 1.910 0.456 0.488 -2.461 -1.709
C7 -0.918 0.710 -0.011 -1.277 0.473 0.291
C8 0.324 0.393 0.365 0.924 -0.715 -0.205
C9 1.027 -0.799 -0.064 0.345 -0.795 0.115
C10 2.299 -1.145 0.353 -3.074 1.529 -1.082
C11 3.012 -2.265 -0.092 2.488 -2.876 -0.173
C12 4.325 -2.478 0.417 -1.017 0.033 -1.069
C13 5.087 -3.591 0.047 0.077 0.896 1.140
C14 4.507 -4.529 -0.731 1.258 -2.264 -1.690
F15 5.272 -5.656 -1.094 -1.088 1.476 0.589
C16 3.261 -4.387 -1.310 0.074 -1.549 -0.328
C17 2.548 -3.293 -0.961 -2.686 2.038 0.250
H18 -6.230 4.501 1.268 -0.684 -0.162 0.643
H19 -4.801 5.477 1.004 0.707 0.652 0.586
H20 -5.992 5.330 -0.273 0.018 -0.161 0.318
H21 -3.118 3.926 1.033 1.007 1.282 1.305
H22 -3.427 1.476 -0.608 -0.297 -0.051 -0.248
H23 -1.109 2.576 1.062 0.622 0.986 0.906
H24 -1.481 0.008 -0.641 0.203 0.368 0.152
H25 0.881 1.046 1.007 0.176 0.360 0.319
H26 0.461 -1.495 -0.726 0.477 0.668 0.504
H27 2.796 -0.445 0.973 0.545 0.459 0.654
H28 4.721 -1.701 1.023 0.507 0.298 0.552
H29 6.080 -3.735 0.428 0.203 -0.034 0.024
H30 2.842 -5.183 -1.951 0.388 0.646 0.443
H31 1.495 -3.182 -1.321 1.121 -0.241 0.115